Calculated bonds broken and formed (isolated molecules, 298.15 K, bond dissociation enthalpies in kJ/mol, ±3 kJ/mol)

O=S(=O)(NC12CCNC1CNCN2)c1ccccc1 + Cl -> O=S(=O)(NC12NCNCC1NCC2Cl)c1ccccc1 + [H][H]
Broken: C-H in O=S(=O)(NC12CCNC1CNCN2)c1ccccc1 410.4, Cl-H in Cl 431.1
Formed: C-Cl in O=S(=O)(NC12NCNCC1NCC2Cl)c1ccccc1 338.1, H-H in [H][H] 435.4
ΔH = 841.5 - 773.5 = 68.0 kJ/mol